Computed proton affinities of CN(C)CO[N+](=O)[O-] (gas phase, 298.15 K, machine-learned potential, ±0.02 eV):

ion formed	atom	proton affinity (eV)
C[NH+](C)CO[N+](=O)[O-]	N	9.320